Computed bond lengths and angles (isolated molecules, atoms numbered as in the SMILES, hydrogens last):

O=C(O)/C=C\c1cccc(C(=O)O)c1:

bond: length (Å)
O1=C2: 1.206
C2-O3: 1.353
C2-C4: 1.474
C4=C5: 1.345
C5-C6: 1.468
C6:C7: 1.400
C7:C8: 1.388
C8:C9: 1.390
C9:C10: 1.393
C10-C11: 1.483
C11=O12: 1.205
C11-O13: 1.349
C10:C14: 1.391
C14:C6: 1.396
O3-H15: 0.965
C4-H16: 1.080
C5-H17: 1.085
C7-H18: 1.077
C8-H19: 1.080
C9-H20: 1.079
O13-H21: 0.965
C14-H22: 1.082

angle: value (degrees)
O1-C2-O3: 121.8
O1-C2-C4: 128.4
O3-C2-C4: 109.8
C2-C4-C5: 128.5
C4-C5-C6: 132.9
C5-C6-C7: 124.8
C5-C6-C14: 116.6
C7-C6-C14: 118.5
C6-C7-C8: 120.4
C7-C8-C9: 120.7
C8-C9-C10: 119.3
C9-C10-C11: 122.1
C9-C10-C14: 120.1
C11-C10-C14: 117.8

COc1ccc(C(O)(O)C[S@@](C)=O)cc1:

bond: length (Å)
C1-O2: 1.414
O2-C3: 1.359
C3:C4: 1.391
C4:C5: 1.396
C5:C6: 1.387
C6-C7: 1.515
C7-O8: 1.416
C7-O9: 1.391
C7-C10: 1.533
C10-S11: 1.809
S11-C12: 1.793
S11=O13: 1.496
C6:C14: 1.398
C14:C15: 1.382
C15:C3: 1.397
C1-H16: 1.091
C1-H17: 1.085
C1-H18: 1.091
C4-H19: 1.079
C5-H20: 1.080
O8-H21: 0.962
O9-H22: 0.975
C10-H23: 1.089
C10-H24: 1.090
C12-H25: 1.088
C12-H26: 1.089
C12-H27: 1.087
C14-H28: 1.082
C15-H29: 1.081

angle: value (degrees)
C1-O2-C3: 116.9
O2-C3-C4: 124.5
O2-C3-C15: 115.7
C4-C3-C15: 119.8
C3-C4-C5: 119.6
C4-C5-C6: 121.0
C5-C6-C7: 121.4
C5-C6-C14: 118.8
C7-C6-C14: 119.7
C6-C7-O8: 111.3
C6-C7-O9: 108.3
C6-C7-C10: 110.0
O8-C7-O9: 111.3
O8-C7-C10: 104.6

COc1cccc(S(=O)(=O)NCC#N)c1:

bond: length (Å)
C1-O2: 1.417
O2-C3: 1.353
C3:C4: 1.400
C4:C5: 1.381
C5:C6: 1.395
C6:C7: 1.384
C7-S8: 1.759
S8=O9: 1.425
S8=O10: 1.424
S8-N11: 1.649
N11-C12: 1.451
C12-C13: 1.475
C13#N14: 1.156
C7:C15: 1.397
C15:C3: 1.389
C1-H16: 1.084
C1-H17: 1.091
C1-H18: 1.091
C4-H19: 1.080
C5-H20: 1.080
C6-H21: 1.079
N11-H22: 1.010
C12-H23: 1.088
C12-H24: 1.088
C15-H25: 1.079

angle: value (degrees)
C1-O2-C3: 116.9
O2-C3-C4: 115.7
O2-C3-C15: 124.3
C4-C3-C15: 120.0
C3-C4-C5: 120.4
C4-C5-C6: 120.6
C5-C6-C7: 118.2
C6-C7-S8: 119.2
C6-C7-C15: 122.5
S8-C7-C15: 118.2
C7-S8-O9: 107.6
C7-S8-O10: 109.0
C7-S8-N11: 105.8
O9-S8-O10: 122.8

CP(C)/C=C/[C@@H](O)Oc1ccccc1:

bond: length (Å)
C1-P2: 1.839
P2-C3: 1.839
P2-C4: 1.816
C4=C5: 1.334
C5-C6: 1.500
C6-O7: 1.405
C6-O8: 1.404
O8-C9: 1.372
C9:C10: 1.393
C10:C11: 1.386
C11:C12: 1.393
C12:C13: 1.388
C13:C14: 1.394
C14:C9: 1.391
C1-H15: 1.090
C1-H16: 1.091
C1-H17: 1.089
C3-H18: 1.090
C3-H19: 1.091
C3-H20: 1.089
C4-H21: 1.087
C5-H22: 1.085
C6-H23: 1.092
O7-H24: 0.962
C10-H25: 1.080
C11-H26: 1.081
C12-H27: 1.080
C13-H28: 1.081
C14-H29: 1.079

angle: value (degrees)
C1-P2-C3: 98.5
C1-P2-C4: 98.6
C3-P2-C4: 98.6
P2-C4-C5: 121.6
C4-C5-C6: 125.5
C5-C6-O7: 110.8
C5-C6-O8: 108.6
O7-C6-O8: 112.2
C6-O8-C9: 117.7
O8-C9-C10: 115.3
O8-C9-C14: 124.2
C10-C9-C14: 120.4
C9-C10-C11: 119.9
C10-C11-C12: 120.4

CP(C)/C=C\[C@@H](O)Oc1ccccc1:

bond: length (Å)
C1-P2: 1.833
P2-C3: 1.832
P2-C4: 1.819
C4=C5: 1.337
C5-C6: 1.512
C6-O7: 1.390
C6-O8: 1.422
O8-C9: 1.372
C9:C10: 1.392
C10:C11: 1.394
C11:C12: 1.388
C12:C13: 1.393
C13:C14: 1.386
C14:C9: 1.394
C1-H15: 1.090
C1-H16: 1.088
C1-H17: 1.090
C3-H18: 1.089
C3-H19: 1.089
C3-H20: 1.091
C4-H21: 1.087
C5-H22: 1.083
C6-H23: 1.091
O7-H24: 0.969
C10-H25: 1.078
C11-H26: 1.081
C12-H27: 1.080
C13-H28: 1.081
C14-H29: 1.081

angle: value (degrees)
C1-P2-C3: 100.3
C1-P2-C4: 99.4
C3-P2-C4: 99.4
P2-C4-C5: 124.3
C4-C5-C6: 125.4
C5-C6-O7: 115.0
C5-C6-O8: 105.2
O7-C6-O8: 112.3
C6-O8-C9: 117.6
O8-C9-C10: 124.3
O8-C9-C14: 115.3
C10-C9-C14: 120.4
C9-C10-C11: 119.0
C10-C11-C12: 121.1

O/N=C\C(F)(F)c1ccc([C@@H](Cc2ncn[nH]2)C(F)(F)F)cc1Cl:

bond: length (Å)
O1-N2: 1.387
N2=C3: 1.274
C3-C4: 1.513
C4-F5: 1.362
C4-F6: 1.361
C4-C7: 1.510
C7:C8: 1.393
C8:C9: 1.387
C9:C10: 1.397
C10-C11: 1.510
C11-C12: 1.542
C12-C13: 1.493
C13:N14: 1.323
N14:C15: 1.358
C15:N16: 1.320
N16:N17: 1.351
C11-C18: 1.516
C18-F19: 1.341
C18-F20: 1.334
C18-F21: 1.337
C10:C22: 1.389
C22:C23: 1.390
C23-Cl24: 1.726
C23:C7: 1.392
N17:C13: 1.345
O1-H25: 0.969
C3-H26: 1.081
C8-H27: 1.079
C9-H28: 1.081
C11-H29: 1.091
C12-H30: 1.087
C12-H31: 1.090
C15-H32: 1.075
N17-H33: 1.008
C22-H34: 1.081

angle: value (degrees)
O1-N2-C3: 112.9
N2-C3-C4: 127.9
C3-C4-F5: 107.0
C3-C4-F6: 108.5
C3-C4-C7: 115.9
F5-C4-F6: 106.0
F5-C4-C7: 109.6
F6-C4-C7: 109.4
C4-C7-C8: 119.9
C4-C7-C23: 121.7
C8-C7-C23: 118.3
C7-C8-C9: 121.0
C8-C9-C10: 120.1
C9-C10-C11: 121.6